Calculated tautomeric equilibria (isolated molecules, 298.15 K, ±0.02 eV)

tautomer A: tautomer B | ΔH (A to B) (eV) | ΔG (A to B) (eV) | B at equilibrium (%)
N#CCC(Cc1ccc(N)cc1)C(=O)O: N#CCC(Cc1ccc(N)cc1)=C(O)O | 0.970 | 0.949 | <1
CC(=O)CC(=O)c1ccccc1: C=C(O)C=C(O)c1ccccc1 | 0.678 | 0.711 | <1
CC(=O)CC(=O)c1ccccc1: CC(O)=CC(=O)c1ccccc1 | -0.146 | -0.108 | 99
CC(=O)CC(=O)c1ccccc1: CC(=O)C=C(O)c1ccccc1 | -0.133 | -0.115 | 99
CC(=O)CC(=O)c1ccccc1: C=C(O)CC(=O)c1ccccc1 | 0.479 | 0.516 | <1
O=[N+]([O-])C=CCBr: [O-][N+](O)=C=CCBr | 1.651 | 1.621 | <1
CSCC=CC(=O)CC=O: CSCC=CC(O)=CC=O | 0.028 | 0.088 | 3
CSCC=CC(=O)CC=O: CSCC=CC(=O)C=CO | -0.199 | -0.149 | >99